Effects of one substituent, calculated (gas phase, 298.15 K, machine-learned potential, ±2 kJ/mol)

Bond dissociation enthalpy

substituent: molecule, product, bond dissociation enthalpy (kJ/mol)
- cyclopropyl: CC(=O)CC(F)C1CC1, [CH2]C(C)=O + F[CH]C1CC1, 352.1
- chloromethyl: CC(=O)CC(F)CCl, [CH2]C(C)=O + F[CH]CCl, 357.1
- chloro: CC(=O)CC(F)Cl, [CH2]C(C)=O + F[CH]Cl, 357.3
- H: CC(=O)CCF, [CH2]C(C)=O + [CH2]F, 359.8
- carboxymethyl: CC(=O)CC(F)CC(=O)O, [CH2]C(C)=O + O=C(O)C[CH]F, 363.4

substituent: molecule, product, bond dissociation enthalpy (kJ/mol)
- dimethylamino: CN(C)c1cccc(NCC=O)c1, CN(C)c1cccc(N[CH]C=O)c1 + [H], 307.3
- cyclopropyl: O=CCNc1cccc(C2CC2)c1, O=C[CH]Nc1cccc(C2CC2)c1 + [H], 308.5
- isopropyl: CC(C)c1cccc(NCC=O)c1, CC(C)c1cccc(N[CH]C=O)c1 + [H], 308.6
- hydroxy: O=CCNc1cccc(O)c1, O=C[CH]Nc1cccc(O)c1 + [H], 310.8
- methoxycarbonyl: COC(=O)c1cccc(NCC=O)c1, COC(=O)c1cccc(N[CH]C=O)c1 + [H], 312.9

Oxime formation with NO

substituent: molecule, product, reaction enthalpy (kJ/mol)
- H: O=CCC1CCC1, ON=CCC1CCC1 + O, -53.6
- methoxymethyl: COCC(=O)CC1CCC1, COCC(CC1CCC1)=NO + O, -47.5
- 4-pyridyl: O=C(CC1CCC1)c1ccncc1, ON=C(CC1CCC1)c1ccncc1 + O, -45.8
- 2-furyl: O=C(CC1CCC1)c1ccco1, ON=C(CC1CCC1)c1ccco1 + O, -44.7
- 4-methoxyphenyl: COc1ccc(C(=O)CC2CCC2)cc1, COc1ccc(C(CC2CCC2)=NO)cc1 + O, -35.0